## Geometry and vibrations (computed, isolated molecules, Å, at the energy minimum)

### CO[C@H]1CN(C(F)F)[C@H]2CNCC[C@]12O, C9H16F2N2O2

31
C9H16F2N2O2
C 0.2995 3.1091 -1.9118
O -0.4881 2.1034 -1.3061
C 0.2792 1.0270 -0.8237
C 1.1667 1.3759 0.3870
N 1.1503 0.1619 1.2323
C 2.3987 -0.2858 1.6554
F 3.0081 0.6611 2.4044
F 3.2774 -0.5279 0.6110
C 0.3328 -0.8563 0.5665
C -0.4241 -1.8409 1.4352
N -1.1355 -2.7149 0.4985
C -2.1206 -2.0021 -0.3198
C -1.4289 -0.9399 -1.1738
C -0.6495 -0.0289 -0.2438
O -1.5401 0.6187 0.6583
H 0.9901 3.5603 -1.1962
H 0.8718 2.6998 -2.7486
H -0.3810 3.8706 -2.2797
H 0.8771 0.5967 -1.6356
H 0.7239 2.2115 0.9283
H 2.1835 1.6366 0.0989
H 2.3246 -1.2112 2.2208
H 0.9299 -1.4400 -0.1446
H 0.2572 -2.4545 2.0252
H -1.0798 -1.2881 2.1158
H -1.5955 -3.4559 1.0077
H -2.8870 -1.5101 0.2898
H -2.6126 -2.7314 -0.9620
H -2.1669 -0.3619 -1.7311
H -0.7509 -1.4179 -1.8833
H -1.8101 1.4352 0.2251

Vibrational wavenumbers, cm⁻¹: 51, 72, 86, 110, 141, 161, 201, 214, 237, 259, 275, 332, 340, 362, 379, 392, 467, 486, 506, 524, 534, 588, 605, 687, 741, 788, 807, 864, 896, 938, 951, 988, 992, 1015, 1034, 1053, 1059, 1099, 1126, 1136, 1156, 1159, 1167, 1187, 1200, 1212, 1214, 1224, 1242, 1263, 1298, 1310, 1326, 1332, 1346, 1363, 1373, 1374, 1388, 1420, 1428, 1443, 1447, 1482, 1485, 1487, 1503, 1505, 1515, 1516, 1517, 2998, 2999, 3009, 3012, 3018, 3047, 3062, 3074, 3082, 3091, 3102, 3117, 3132, 3148, 3550, 3788
Zero-point energy: 7.167 eV
Entropy at 298.15 K (vibrations below 60 cm^-1 counted as 60): 489.8 J/(mol K)
Rotational constants (GHz): 0.693, 0.568, 0.361

### CO[C@H]1CN(C(F)F)[C@H]2CNCC[C@@]12O, C9H16F2N2O2

31
C9H16F2N2O2
C -2.7384 0.2494 2.1291
O -1.3259 0.3224 2.2297
C -0.7237 0.8303 1.0684
C 0.7142 1.2125 1.3887
N 1.4559 1.0247 0.1294
C 2.2247 2.1187 -0.2642
F 1.4679 3.2034 -0.6661
F 2.9685 1.7931 -1.3479
C 0.5694 0.4659 -0.9051
C 1.2508 -0.6048 -1.7625
N 0.2400 -1.6135 -2.0776
C -0.0372 -2.4507 -0.9041
C -0.2214 -1.5523 0.3293
C -0.5961 -0.1414 -0.1054
O -1.7982 -0.1416 -0.8552
H -3.0998 -0.1282 3.0810
H -3.1614 1.2410 1.9474
H -3.0491 -0.4141 1.3223
H -1.2823 1.6991 0.6992
H 1.0949 0.5484 2.1653
H 0.7792 2.2386 1.7470
H 2.8735 2.4696 0.5342
H 0.1557 1.2528 -1.5410
H 1.6350 -0.1773 -2.6857
H 2.0991 -1.0197 -1.2034
H 0.5367 -2.1861 -2.8541
H 0.7714 -3.1657 -0.7155
H -0.9461 -3.0182 -1.0988
H 0.7060 -1.5022 0.9026
H -0.9881 -1.9519 0.9895
H -1.5749 -0.6022 -1.6764

Vibrational wavenumbers, cm⁻¹: 29, 68, 82, 113, 150, 156, 173, 183, 238, 246, 274, 322, 340, 342, 386, 466, 482, 491, 542, 577, 586, 620, 636, 660, 722, 771, 815, 845, 914, 932, 978, 982, 999, 1028, 1039, 1065, 1083, 1090, 1124, 1138, 1152, 1163, 1176, 1182, 1189, 1192, 1232, 1246, 1258, 1264, 1294, 1302, 1311, 1328, 1354, 1364, 1369, 1372, 1386, 1410, 1417, 1436, 1452, 1470, 1486, 1489, 1500, 1511, 1522, 1527, 1528, 2984, 2992, 3004, 3016, 3044, 3052, 3059, 3083, 3092, 3106, 3114, 3122, 3129, 3146, 3556, 3695
Zero-point energy: 7.176 eV
Entropy at 298.15 K (vibrations below 60 cm^-1 counted as 60): 490.3 J/(mol K)
Rotational constants (GHz): 0.799, 0.543, 0.378

### CO[C@H]1CN(C(F)F)[C@@H]2CNCC[C@]21O, C9H16F2N2O2

31
C9H16F2N2O2
C 1.5954 -2.8522 -1.0854
O 1.2402 -1.4974 -0.9133
C -0.1391 -1.3249 -0.6671
C -0.5111 -1.6609 0.7946
N -0.6687 -0.3415 1.4604
C -0.3422 -0.3069 2.8188
F 0.9580 -0.6845 3.0718
F -1.1089 -1.1925 3.4953
C -0.0053 0.6507 0.6091
C -0.3576 2.1153 0.8165
N 0.2249 2.9266 -0.2483
C -0.1534 2.4705 -1.5860
C 0.1446 0.9905 -1.8620
C -0.4724 0.1658 -0.7596
O -1.8861 0.2888 -0.8676
H 2.6582 -2.8784 -1.3053
H 1.0411 -3.2957 -1.9175
H 1.4058 -3.4411 -0.1839
H -0.7289 -1.8994 -1.3863
H 0.2914 -2.2396 1.2527
H -1.4388 -2.2229 0.8756
H -0.4731 0.6864 3.2409
H 1.0859 0.5385 0.6482
H -1.4409 2.2444 0.7996
H 0.0089 2.4881 1.7732
H 1.2338 2.9194 -0.1600
H -1.2229 2.6451 -1.7013
H 0.3618 3.0983 -2.3115
H -0.2692 0.6908 -2.8264
H 1.2195 0.8119 -1.8816
H -2.2510 0.1069 0.0062

Vibrational wavenumbers, cm⁻¹: 45, 65, 98, 117, 133, 162, 202, 210, 226, 264, 296, 322, 332, 344, 402, 434, 472, 500, 517, 521, 556, 593, 603, 702, 774, 784, 794, 862, 875, 904, 932, 981, 999, 1004, 1021, 1031, 1069, 1086, 1123, 1128, 1145, 1159, 1175, 1184, 1190, 1193, 1211, 1225, 1260, 1274, 1293, 1300, 1327, 1338, 1342, 1361, 1377, 1379, 1390, 1398, 1420, 1442, 1444, 1483, 1483, 1492, 1497, 1504, 1505, 1509, 1517, 2996, 3003, 3042, 3048, 3052, 3060, 3062, 3065, 3097, 3103, 3116, 3118, 3131, 3144, 3512, 3761
Zero-point energy: 7.167 eV
Entropy at 298.15 K (vibrations below 60 cm^-1 counted as 60): 488.3 J/(mol K)
Rotational constants (GHz): 0.745, 0.540, 0.392

### CO[C@H]1CN(CCCc2nnco2)C[C@H]1O, C10H17N3O3

33
C10H17N3O3
C -2.9611 1.0120 0.2528
O -1.7362 1.4279 -0.3188
C -0.7533 1.7519 0.6400
C -0.0878 0.5207 1.2526
N 1.0653 0.2846 0.3943
C 2.0240 -0.6484 0.9491
C 1.5316 -2.0864 0.9158
C 1.2341 -2.5676 -0.5040
C -0.0615 -2.0687 -1.0338
N -1.2229 -2.1060 -0.4737
N -2.1253 -1.5722 -1.4075
C -1.4157 -1.2699 -2.4336
O -0.1037 -1.5578 -2.2892
C 1.6224 1.6173 0.2020
C 0.4084 2.4876 -0.0976
O 0.1842 2.5857 -1.4849
H -2.8454 0.0798 0.8067
H -3.3546 1.7883 0.9150
H -3.6506 0.8386 -0.5663
H -1.2020 2.3870 1.4092
H 0.2339 0.7494 2.2843
H -0.7533 -0.3400 1.2765
H 2.9383 -0.5756 0.3548
H 2.2878 -0.3703 1.9840
H 2.3049 -2.7227 1.3476
H 0.6404 -2.2066 1.5327
H 2.0230 -2.2508 -1.1859
H 1.2025 -3.6578 -0.5239
H -1.7401 -0.8330 -3.3594
H 2.3363 1.6383 -0.6192
H 2.1205 1.9698 1.1220
H 0.5413 3.4934 0.3040
H -0.6852 2.2015 -1.6455

Vibrational wavenumbers, cm⁻¹: 22, 39, 52, 73, 101, 115, 133, 173, 201, 234, 259, 282, 327, 334, 364, 380, 392, 440, 458, 511, 533, 628, 651, 660, 728, 806, 846, 848, 864, 884, 905, 910, 958, 968, 971, 986, 1008, 1031, 1048, 1070, 1087, 1105, 1136, 1141, 1158, 1174, 1189, 1195, 1212, 1224, 1231, 1251, 1270, 1281, 1289, 1313, 1326, 1336, 1354, 1382, 1384, 1389, 1407, 1421, 1426, 1440, 1484, 1486, 1490, 1494, 1497, 1501, 1510, 1512, 1564, 1618, 2910, 2915, 2921, 3011, 3024, 3048, 3053, 3054, 3058, 3087, 3099, 3107, 3109, 3112, 3160, 3299, 3758
Zero-point energy: 7.637 eV
Entropy at 298.15 K (vibrations below 60 cm^-1 counted as 60): 516.8 J/(mol K)
Rotational constants (GHz): 0.672, 0.537, 0.396

### CO[C@H]1CN(CCCc2nnco2)C[C@@H]1O, C10H17N3O3

33
C10H17N3O3
C -0.7695 1.8408 -3.0264
O -1.1049 0.8368 -2.0921
C -1.2804 1.3641 -0.7912
C -1.7682 0.2502 0.1236
N -0.5579 -0.2060 0.7943
C -0.8034 -1.1065 1.9015
C 0.4651 -1.8133 2.3568
C 1.0717 -2.7069 1.2716
C 1.5197 -1.9331 0.0840
N 2.4423 -1.0351 0.0182
N 2.4190 -0.5503 -1.2999
C 1.4964 -1.2194 -1.8944
O 0.8919 -2.1294 -1.1027
C 0.1334 1.0245 1.1443
C 0.0391 1.8328 -0.1489
O -0.0076 3.2374 0.0487
H 0.1811 2.3223 -2.7827
H -1.5465 2.6096 -3.0671
H -0.6877 1.3593 -3.9971
H -1.9784 2.2066 -0.8275
H -2.2366 -0.5548 -0.4399
H -2.4961 0.6528 0.8462
H -1.2608 -0.5748 2.7524
H -1.5259 -1.8547 1.5649
H 0.2307 -2.4307 3.2249
H 1.2105 -1.0842 2.6764
H 1.9274 -3.2448 1.6778
H 0.3417 -3.4447 0.9392
H 1.1667 -1.1339 -2.9124
H -0.3864 1.5711 1.9494
H 1.1625 0.8304 1.4428
H 0.8637 1.5589 -0.8097
H 0.8474 3.5250 0.3749

Vibrational wavenumbers, cm⁻¹: 37, 38, 69, 82, 98, 111, 128, 161, 193, 229, 257, 270, 291, 331, 350, 362, 387, 408, 447, 506, 530, 572, 653, 658, 689, 727, 843, 852, 874, 891, 905, 943, 963, 972, 982, 1005, 1014, 1043, 1061, 1072, 1101, 1110, 1120, 1143, 1145, 1159, 1188, 1192, 1207, 1228, 1235, 1250, 1256, 1266, 1280, 1310, 1315, 1331, 1344, 1366, 1379, 1386, 1402, 1413, 1423, 1445, 1484, 1485, 1492, 1496, 1500, 1501, 1515, 1517, 1560, 1620, 2927, 2928, 2936, 3004, 3026, 3045, 3055, 3062, 3064, 3065, 3097, 3103, 3104, 3117, 3134, 3304, 3840
Zero-point energy: 7.624 eV
Entropy at 298.15 K (vibrations below 60 cm^-1 counted as 60): 519.9 J/(mol K)
Rotational constants (GHz): 0.764, 0.470, 0.382